Bond lengths and angles (computed, isolated molecules, atoms numbered as in the SMILES, hydrogens last):

NS(=O)(=O)[C@]1(CO)C[C@H]2CCO[C@@H]2N1:

bond: length (Å)
N1-S2: 1.637
S2=O3: 1.438
S2=O4: 1.431
S2-C5: 1.805
C5-C6: 1.537
C6-O7: 1.407
C5-C8: 1.561
C8-C9: 1.516
C9-C10: 1.515
C10-C11: 1.561
C11-O12: 1.449
O12-C13: 1.403
C13-N14: 1.443
N14-C5: 1.474
C13-C9: 1.501

angle: value (degrees)
N1-S2-O3: 111.4
N1-S2-O4: 106.3
N1-S2-C5: 102.1
O3-S2-O4: 119.1
O3-S2-C5: 106.2
O4-S2-C5: 110.4
S2-C5-C6: 106.5
S2-C5-C8: 111.1
S2-C5-N14: 106.8
C6-C5-C8: 112.2
C6-C5-N14: 112.5
C8-C5-N14: 107.6
C5-C6-O7: 113.0
C5-C8-C9: 100.7

CS(=O)(=O)[C@H](CC=O)Cc1ccncc1:

bond: length (Å)
C1-S2: 1.764
S2=O3: 1.437
S2=O4: 1.437
S2-C5: 1.809
C5-C6: 1.525
C6-C7: 1.512
C7=O8: 1.206
C5-C9: 1.530
C9-C10: 1.504
C10:C11: 1.391
C11:C12: 1.391
C12:N13: 1.335
N13:C14: 1.336
C14:C15: 1.389
C15:C10: 1.394

angle: value (degrees)
C1-S2-O3: 107.4
C1-S2-O4: 108.8
C1-S2-C5: 105.3
O3-S2-O4: 119.3
O3-S2-C5: 107.1
O4-S2-C5: 108.1
S2-C5-C6: 106.4
S2-C5-C9: 111.8
C6-C5-C9: 112.8
C5-C6-C7: 112.2
C6-C7-O8: 123.0
C5-C9-C10: 113.7
C9-C10-C11: 121.9
C9-C10-C15: 120.8